Computed bond strengths (isolated molecules, 298.15 K, some bonds left out, ±0.5 kcal/mol)

CP(C)CC(=O)C=C(O)c1ccc(N)cc1:

bond: radicals formed | bond dissociation enthalpy (kcal/mol)
C-P: C[P]C + [CH2]C(=O)C=C(O)c1ccc(N)cc1 | 68.7
C-P: methyl radical, [CH3] + C[P]CC(=O)C=C(O)c1ccc(N)cc1 | 74.1
C-C: [CH2]P(C)C + Nc1ccc(C(O)=C[C]=O)cc1 | 85.1
C-H: CP(C)[CH]C(=O)C=C(O)c1ccc(N)cc1 + hydrogen atom, [H] | 88.7
N-H: CP(C)CC(=O)C=C(O)c1ccc([NH])cc1 + hydrogen atom, [H] | 90.9
O-H: CP(C)CC(=O)C=C([O])c1ccc(N)cc1 + hydrogen atom, [H] | 95.4
C-H: [CH2]P(C)CC(=O)C=C(O)c1ccc(N)cc1 + hydrogen atom, [H] | 97.4
C-N: CP(C)CC(=O)C=C(O)c1cc[c]cc1 + amino radical, [NH2] | 105.7
C-C: CP(C)C[C]=O + [CH]=C(O)c1ccc(N)cc1 | 111.6
C-H: CP(C)CC(=O)C=C(O)c1[c]cc(N)cc1 + hydrogen atom, [H] | 111.8
C-H: CP(C)CC(=O)C=C(O)c1c[c]c(N)cc1 + hydrogen atom, [H] | 113.4
C-O: CP(C)CC(=O)C=[C]c1ccc(N)cc1 + hydroxyl radical, [OH] | 113.6
C-H: CP(C)CC(=O)[C]=C(O)c1ccc(N)cc1 + hydrogen atom, [H] | 115.1

COC(=O)c1cccc(S(C)(=O)=O)n1:

C-S: COC(=O)c1cccc([S](=O)=O)n1 + methyl radical, [CH3] | 73.5
C-S: COC(=O)c1ccc[c]n1 + C[S](=O)=O | 76.4
C-O: methyl radical, [CH3] + CS(=O)(=O)c1cccc(C([O])=O)n1 | 89.0
C-H: [CH2]OC(=O)c1cccc(S(C)(=O)=O)n1 + hydrogen atom, [H] | 99.5
C-C: CO[C]=O + CS(=O)(=O)c1ccc[c]n1 | 101.3
C-O: methoxy radical, C[O] + CS(=O)(=O)c1cccc([C]=O)n1 | 101.6
C-H: [CH2]S(=O)(=O)c1cccc(C(=O)OC)n1 + hydrogen atom, [H] | 104.8
C-H: COC(=O)c1c[c]cc(S(C)(=O)=O)n1 + hydrogen atom, [H] | 112.9
C-H: COC(=O)c1[c]ccc(S(C)(=O)=O)n1 + hydrogen atom, [H] | 115.5
C-H: COC(=O)c1cc[c]c(S(C)(=O)=O)n1 + hydrogen atom, [H] | 116.2

O=C=C(C=O)CO:

C-O: [CH2]C(=C=O)C=O + hydroxyl radical, [OH] | 87.4
C-H: O=C=C([CH]O)C=O + hydrogen atom, [H] | 89.1
C-H: O=[C]C(=C=O)CO + hydrogen atom, [H] | 91.7
C-C: O=C=[C]CO + formyl radical, [CH]=O | 92.3
C-C: O=C=[C]C=O + [CH2]O | 96.2
O-H: [O]CC(=C=O)C=O + hydrogen atom, [H] | 107.6

C=Cc1cc(CN)ccn1:

C-N: [CH2]c1ccnc(C=C)c1 + amino radical, [NH2] | 74.1
C-H: C=Cc1cc([CH]N)ccn1 + hydrogen atom, [H] | 79.3
C-C: C=Cc1c[c]ccn1 + [CH2]N | 95.2
N-H: C=Cc1cc(C[NH])ccn1 + hydrogen atom, [H] | 100.0
C-H: C=Cc1cc(CN)c[c]n1 + hydrogen atom, [H] | 106.7
C-H: C=[C]c1cc(CN)ccn1 + hydrogen atom, [H] | 110.4
C-H: [CH]=Cc1cc(CN)ccn1 + hydrogen atom, [H] | 111.3
C-C: vinyl radical, [CH]=C + NCc1c[c]ncc1 | 112.4
C-H: C=Cc1[c]c(CN)ccn1 + hydrogen atom, [H] | 112.8
C-H: C=Cc1cc(CN)[c]cn1 + hydrogen atom, [H] | 113.5

NC(OC(F)(F)F)c1nccn1C=CC1CN1:

C-O: N[CH]c1nccn1C=CC1CN1 + [O]C(F)(F)F | 81.4
C-N: amino radical, [NH2] + FC(F)(F)O[CH]c1nccn1C=CC1CN1 | 81.7
C-H: N[C](OC(F)(F)F)c1nccn1C=CC1CN1 + hydrogen atom, [H] | 86.9
C-H: NC(OC(F)(F)F)c1nccn1C=C[C]1CN1 + hydrogen atom, [H] | 92.2
C-N: NC(OC(F)(F)F)C1=NC=C[N]1 + [CH]=CC1CN1 | 93.6
N-H: NC(OC(F)(F)F)c1nccn1C=CC1C[N]1 + hydrogen atom, [H] | 95.0
N-H: [NH]C(OC(F)(F)F)c1nccn1C=CC1CN1 + hydrogen atom, [H] | 104.1
C-C: N[CH]OC(F)(F)F + [c]1nccn1C=CC1CN1 | 105.4
C-O: NC([O])c1nccn1C=CC1CN1 + F[C](F)F | 105.4
C-H: NC(OC(F)(F)F)c1nccn1C=CC1[CH]N1 + hydrogen atom, [H] | 106.3
C-H: NC(OC(F)(F)F)c1nccn1C=[C]C1CN1 + hydrogen atom, [H] | 109.1
C-H: NC(OC(F)(F)F)c1nccn1[C]=CC1CN1 + hydrogen atom, [H] | 109.8
C-C: [CH]=Cn1ccnc1C(N)OC(F)(F)F + [CH]1CN1 | 110.7
C-H: NC(OC(F)(F)F)c1n[c]cn1C=CC1CN1 + hydrogen atom, [H] | 118.8
C-H: NC(OC(F)(F)F)c1nc[c]n1C=CC1CN1 + hydrogen atom, [H] | 121.0
C-F: NC(O[C](F)F)c1nccn1C=CC1CN1 + fluorine atom, [F] | 128.6

CC(C)(C)c1cccc(C(=O)C[N+](=O)[O-])c1:

C-N: [CH2]C(=O)c1cccc(C(C)(C)C)c1 + O=[N+][O-] | 51.8
C-C: methyl radical, [CH3] + C[C](C)c1cccc(C(=O)C[N+](=O)[O-])c1 | 76.2
C-C: CC(C)(C)c1cccc([C]=O)c1 + [CH2][N+](=O)[O-] | 80.3
C-H: CC(C)(C)c1cccc(C(=O)[CH][N+](=O)[O-])c1 + hydrogen atom, [H] | 97.1
C-C: tert-butyl radical, C[C](C)C + O=C(C[N+](=O)[O-])c1c[c]ccc1 | 99.7
C-C: CC(C)(C)c1c[c]ccc1 + O=[C]C[N+](=O)[O-] | 100.0
C-H: [CH2]C(C)(C)c1cccc(C(=O)C[N+](=O)[O-])c1 + hydrogen atom, [H] | 102.1
C-H: CC(C)(C)c1[c]c(C(=O)C[N+](=O)[O-])ccc1 + hydrogen atom, [H] | 110.3
C-H: CC(C)(C)c1[c]ccc(C(=O)C[N+](=O)[O-])c1 + hydrogen atom, [H] | 111.6
C-H: CC(C)(C)c1cc[c]c(C(=O)C[N+](=O)[O-])c1 + hydrogen atom, [H] | 112.0
C-H: CC(C)(C)c1c[c]cc(C(=O)C[N+](=O)[O-])c1 + hydrogen atom, [H] | 112.7

O=C(O)COC(=O)NCBr:

C-Br: [CH2]NC(=O)OCC(=O)O + bromine atom, [Br] | 65.2
C-O: [CH2]C(=O)O + [O]C(=O)NCBr | 84.6
C-C: O=[C]O + [CH2]OC(=O)NCBr | 90.1
C-H: O=C(O)[CH]OC(=O)NCBr + hydrogen atom, [H] | 92.9
C-H: O=C(O)COC(=O)N[CH]Br + hydrogen atom, [H] | 96.8
C-N: [NH]C(=O)OCC(=O)O + [CH2]Br | 96.9
C-O: [O]CC(=O)O + O=[C]NCBr | 102.2
C-N: O=[C]OCC(=O)O + [NH]CBr | 103.6
C-O: O=[C]COC(=O)NCBr + hydroxyl radical, [OH] | 109.7
N-H: O=C(O)COC(=O)[N]CBr + hydrogen atom, [H] | 110.5
O-H: [O]C(=O)COC(=O)NCBr + hydrogen atom, [H] | 111.7

C#Cc1ccc(C2CC2)s1:

C-H: C#Cc1ccc([C]2CC2)s1 + hydrogen atom, [H] | 93.3
C-H: C#Cc1ccc(C2[CH]C2)s1 + hydrogen atom, [H] | 108.4
C-H: C#Cc1c[c]c(C2CC2)s1 + hydrogen atom, [H] | 115.5
C-H: C#Cc1[c]cc(C2CC2)s1 + hydrogen atom, [H] | 116.2
C-C: C#Cc1cc[c]s1 + [CH]1CC1 | 117.2
C-H: [C]#Cc1ccc(C2CC2)s1 + hydrogen atom, [H] | 123.9
C-C: [C]#C + [c]1ccc(C2CC2)s1 | 144.2